Deprotonation enthalpies (computed, isolated molecules, 298.15 K, ±0.5 kcal/mol)

C=Cc1c[nH]c2cc(Br)ccc12

| ion formed | atom | deprotonation enthalpy (kcal/mol) |
| --- | --- | --- |
| C=Cc1c[n-]c2cc(Br)ccc12 | N | 337.4 |

COc1ccc2ccc(S)cc2n1

| ion formed | atom | deprotonation enthalpy (kcal/mol) |
| --- | --- | --- |
| COc1ccc2ccc([S-])cc2n1 | S | 334.4 |

CC(=O)OC(F)CCC(=O)O

| ion formed | atom | deprotonation enthalpy (kcal/mol) |
| --- | --- | --- |
| CC(=O)OC(F)CCC(=O)[O-] | O | 337.0 |
| [CH2-]C(=O)OC(F)CCC(=O)O | C | 352.7 |
| CC(=O)OC(F)C[CH-]C(=O)O | C | 360.6 |

NS(=O)(=O)CBr

| ion formed | atom | deprotonation enthalpy (kcal/mol) |
| --- | --- | --- |
| [NH-]S(=O)(=O)CBr | N | 336.9 |
| NS(=O)(=O)[CH-]Br | C | 355.9 |

COC(=O)C1CN(OC)CCO1

| ion formed | atom | deprotonation enthalpy (kcal/mol) |
| --- | --- | --- |
| COC(=O)[C-]1CN(OC)CCO1 | C | 366.8 |